## Enthalpies of isomers (calculated, gas phase, 298.15 K)

### C13H9F2NO (±3 kJ/mol)

isomer                             enthalpy above the lowest of these (kJ/mol)
C=C/C=C(/C(=O)c1ccc(C#N)cc1)C(F)F  0
C#Cc1ccc2cnc(OCC(F)F)cc2c1         32

### C9H10FNO (±0.9 kJ/mol)

isomer                 enthalpy above the lowest of these (kJ/mol)
Cc1ccc(/C(CF)=N/O)cc1  0
Cc1ccc(/C(CF)=N\O)cc1  2